Vibrations, computed (gas phase, harmonic):

**CC[C@H](C=O)CC=O, C6H10O2**

Harmonic vibrations (cm^-1): 59, 81, 98, 138, 173, 230, 253, 290, 335, 497, 614, 677, 761, 788, 850, 920, 933, 972, 1025, 1031, 1115, 1122, 1186, 1242, 1265, 1295, 1360, 1376, 1406, 1415, 1427, 1428, 1451, 1498, 1509, 1516, 1776, 1785, 2922, 2940, 3032, 3034, 3043, 3050, 3076, 3087, 3117, 3124
Zero-point energy: 396.7 kJ/mol
Entropy at 298.15 K (vibrations below 60 cm^-1 counted as 60): 397.3 J/(mol K)
Rotational constants (GHz): 3.153, 1.434, 1.199

**C[S@](=O)/C=N/C(=O)CF, C4H6FNO2S**

Harmonic vibrations (cm^-1): 14, 48, 70, 109, 119, 195, 217, 285, 306, 338, 377, 494, 578, 650, 686, 781, 845, 931, 953, 990, 1042, 1106, 1122, 1230, 1273, 1305, 1330, 1391, 1454, 1472, 1488, 1701, 1785, 3051, 3064, 3072, 3142, 3164, 3167
Zero-point energy: 271.2 kJ/mol
Entropy at 298.15 K (vibrations below 60 cm^-1 counted as 60): 430.0 J/(mol K)
Rotational constants (GHz): 2.673, 0.677, 0.606

**C[S@](=O)/C=N\C(=O)CF, C4H6FNO2S**

Harmonic vibrations (cm^-1): 68, 96, 127, 146, 160, 211, 233, 285, 328, 397, 474, 520, 592, 665, 684, 715, 769, 876, 956, 988, 1033, 1083, 1127, 1214, 1269, 1320, 1336, 1389, 1455, 1476, 1479, 1727, 1790, 3047, 3083, 3111, 3154, 3161, 3168
Zero-point energy: 273.4 kJ/mol
Entropy at 298.15 K (vibrations below 60 cm^-1 counted as 60): 408.3 J/(mol K)
Rotational constants (GHz): 2.135, 1.161, 1.007

**CC(C)([C@H](C=O)C(F)(F)F)[C@@]1(O)CO[C@@H](O)S1, C9H13F3O4S**

Harmonic vibrations (cm^-1): 45, 68, 92, 110, 158, 163, 180, 182, 203, 217, 242, 285, 297, 302, 321, 328, 339, 363, 374, 385, 410, 430, 440, 481, 497, 522, 530, 549, 572, 617, 631, 664, 735, 773, 835, 868, 896, 952, 960, 970, 1002, 1015, 1043, 1071, 1086, 1112, 1125, 1142, 1151, 1197, 1210, 1242, 1247, 1255, 1276, 1290, 1313, 1347, 1363, 1376, 1408, 1410, 1424, 1434, 1453, 1494, 1509, 1516, 1517, 1526, 1749, 3032, 3052, 3054, 3071, 3086, 3130, 3141, 3146, 3147, 3150, 3174, 3723, 3808
Zero-point energy: 598.2 kJ/mol
Entropy at 298.15 K (vibrations below 60 cm^-1 counted as 60): 534.8 J/(mol K)
Rotational constants (GHz): 0.728, 0.338, 0.283

**CN(C)[C@H]1C[C@H](C(=O)NC2(Br)CNC2)NC[C@@H]1Cl, C11H20BrClN4O**

Harmonic vibrations (cm^-1): 22, 26, 38, 47, 87, 92, 116, 124, 164, 190, 196, 216, 239, 241, 264, 292, 299, 348, 356, 363, 384, 394, 433, 446, 486, 497, 535, 580, 633, 668, 698, 716, 752, 810, 821, 847, 891, 894, 927, 939, 940, 964, 979, 1004, 1009, 1018, 1060, 1066, 1093, 1106, 1111, 1120, 1124, 1126, 1133, 1172, 1175, 1187, 1216, 1232, 1257, 1265, 1268, 1288, 1295, 1300, 1309, 1336, 1359, 1366, 1368, 1371, 1385, 1390, 1418, 1446, 1478, 1489, 1492, 1499, 1501, 1504, 1508, 1516, 1523, 1529, 1536, 1758, 2944, 2949, 2954, 2991, 3014, 3050, 3071, 3072, 3094, 3096, 3102, 3109, 3131, 3133, 3143, 3149, 3157, 3514, 3542, 3556
Zero-point energy: 846.0 kJ/mol
Entropy at 298.15 K (vibrations below 60 cm^-1 counted as 60): 587.5 J/(mol K)
Rotational constants (GHz): 0.522, 0.152, 0.147

**CN(C)[C@H]1C[C@@H](C(=O)NC2(Br)CNC2)NC[C@H]1Cl, C11H20BrClN4O**

Harmonic vibrations (cm^-1): 21, 24, 52, 68, 72, 78, 116, 141, 158, 190, 201, 218, 246, 262, 277, 277, 298, 306, 316, 349, 385, 395, 432, 450, 472, 492, 558, 580, 606, 633, 670, 735, 751, 799, 838, 860, 877, 880, 894, 906, 934, 957, 971, 992, 996, 1027, 1078, 1083, 1094, 1095, 1117, 1129, 1131, 1142, 1145, 1171, 1186, 1203, 1230, 1241, 1245, 1254, 1275, 1278, 1283, 1296, 1315, 1341, 1352, 1361, 1373, 1385, 1395, 1402, 1416, 1447, 1474, 1480, 1482, 1489, 1491, 1502, 1505, 1506, 1516, 1523, 1532, 1764, 2949, 2961, 2999, 3005, 3036, 3055, 3062, 3065, 3078, 3079, 3104, 3111, 3112, 3124, 3143, 3143, 3168, 3467, 3512, 3562
Zero-point energy: 844.7 kJ/mol
Entropy at 298.15 K (vibrations below 60 cm^-1 counted as 60): 590.4 J/(mol K)
Rotational constants (GHz): 0.655, 0.130, 0.125